## Conformers, calculated (gas phase, atoms numbered as in the SMILES, hydrogens last, ±0.004 eV)

### O[C@H]1C[C@H]2CCC[C@H](C(F)F)[C@H]2N1

conformer	shape	energy above the lowest (eV)
1	H14-O1-C2-C3 172°; C7-C8-C9-F10 179°; C3 on C4 axial; C9 on C8 equatorial; N13 on C12 equatorial	0.000
2	H14-O1-C2-C3 161°; C7-C8-C9-F10 59°; C3 on C4 axial; C9 on C8 equatorial; N13 on C12 equatorial	0.036
3	H14-O1-C2-C3 84°; C7-C8-C9-F10 -63°; C3 on C4 axial; C9 on C8 equatorial; N13 on C12 equatorial	0.040
4	H14-O1-C2-C3 -68°; C7-C8-C9-F10 65°	0.083
5	H14-O1-C2-C3 169°; C7-C8-C9-F10 57°; C3 on C4 equatorial; C9 on C8 axial; N13 on C12 axial	0.140

### O[C@H]1C[C@H]2CCC[C@@H](C(F)F)[C@@H]2N1

conformer	shape	energy above the lowest (eV)
1	H14-O1-C2-C3 -164°; C7-C8-C9-F10 57°; C3 on C4 equatorial; C9 on C8 equatorial; N13 on C12 equatorial	0.000
2	H14-O1-C2-C3 170°; C7-C8-C9-F10 64°; C3 on C4 equatorial; C9 on C8 equatorial; N13 on C12 equatorial	0.011
3	H14-O1-C2-C3 75°; C7-C8-C9-F10 -58°; C3 on C4 equatorial; C9 on C8 equatorial; N13 on C12 equatorial	0.042
4	H14-O1-C2-C3 -158°; C7-C8-C9-F10 -169°; C3 on C4 equatorial; C9 on C8 equatorial; N13 on C12 equatorial	0.071
5	H14-O1-C2-C3 48°; C7-C8-C9-F10 55°; C3 on C4 equatorial; C9 on C8 equatorial; N13 on C12 equatorial	0.169

### O[C@H]1C[C@H]2NC[C@H]2O1

conformer	shape	energy above the lowest (eV)
1	H9-O1-C2-C3 -176°	0.000
2	H9-O1-C2-C3 -177°	0.091
3	H9-O1-C2-C3 -64°	0.232

### O[C@H]1C[C@H]2NC[C@@H]2O1

conformer	shape	energy above the lowest (eV)
1	H9-O1-C2-C3 -180°	0.000
2	H9-O1-C2-C3 -56°	0.078
3	H9-O1-C2-C3 -59°	0.167

### O[C@H]1C[C@H]2O[C@@H](COc3ncccn3)CC[C@H]2N1

conformer	shape	energy above the lowest (eV)
1	H19-O1-C2-C3 -55°; O5-C6-C7-O8 -57°; C6-C7-O8-C9 91°; C7-O8-C9-N10 10°; C3 on C4 equatorial; C7 on C6 equatorial; N18 on C17 axial; hydrogen bond O1-H···O5 2.20 Å	0.000
2	H19-O1-C2-C3 -59°; O5-C6-C7-O8 -175°; C6-C7-O8-C9 179°; C7-O8-C9-N10 -180°; C3 on C4 equatorial; C7 on C6 equatorial; N18 on C17 axial	0.037
3	H19-O1-C2-C3 -64°; O5-C6-C7-O8 67°; C6-C7-O8-C9 -180°; C7-O8-C9-N10 -180°; C3 on C4 equatorial; C7 on C6 equatorial; N18 on C17 axial	0.049
4	H19-O1-C2-C3 -42°; O5-C6-C7-O8 69°; C6-C7-O8-C9 -180°; C7-O8-C9-N10 0°; hydrogen bond O1-H···O5 2.12 Å	0.108
5	H19-O1-C2-C3 -38°; O5-C6-C7-O8 -173°; C6-C7-O8-C9 179°; C7-O8-C9-N10 179°; hydrogen bond O1-H···O5 2.09 Å	0.119

### O[C@H]1C[C@H]2SCN[C@H]2O1

conformer	shape	energy above the lowest (eV)
1	H10-O1-C2-C3 -39°	0.000
2	H10-O1-C2-C3 -175°	0.026
3	H10-O1-C2-C3 180°; hydrogen bond N7-H···O1 2.26 Å	0.079
4	H10-O1-C2-C3 -67°; hydrogen bond O1-H···N7 2.12 Å	0.111
5	H10-O1-C2-C3 -58°	0.214